**Calculated conformers (gas phase, atoms numbered as in the SMILES, hydrogens last, ±0.004 eV)**

C#C[C@@H](N)C(=O)OCOC:

| conformer | shape | ΔE (eV) |
| --- | --- | --- |
| 1 | C2-C3-N4-H13 54°; C2-C3-C5-O6 -119°; C3-C5-O7-C8 -174°; C5-O7-C8-O9 82°; O7-C8-O9-C10 66° | 0.000 |
| 2 | C2-C3-N4-H13 77°; C2-C3-C5-O6 -98°; C3-C5-O7-C8 -175°; C5-O7-C8-O9 178°; O7-C8-O9-C10 -71° | 0.016 |
| 3 | C2-C3-N4-H13 174°; C2-C3-C5-O6 -115°; C3-C5-O7-C8 -176°; C5-O7-C8-O9 174°; O7-C8-O9-C10 -70° | 0.025 |
| 4 | C2-C3-N4-H13 75°; C2-C3-C5-O6 -95°; C3-C5-O7-C8 -176°; C5-O7-C8-O9 -178°; O7-C8-O9-C10 71° | 0.027 |
| 5 | C2-C3-N4-H13 168°; C2-C3-C5-O6 -122°; C3-C5-O7-C8 -180°; C5-O7-C8-O9 175°; O7-C8-O9-C10 70° | 0.046 |

COC[C@@H]1O[C@@H]1SC:

| conformer | shape | ΔE (eV) |
| --- | --- | --- |
| 1 | C1-O2-C3-C4 71°; O2-C3-C4-O5 -91°; O5-C6-S7-C8 79° | 0.000 |
| 2 | C1-O2-C3-C4 180°; O2-C3-C4-O5 167°; O5-C6-S7-C8 75° | 0.012 |
| 3 | C1-O2-C3-C4 -76°; O2-C3-C4-O5 173°; O5-C6-S7-C8 76° | 0.015 |
| 4 | C1-O2-C3-C4 179°; O2-C3-C4-O5 -92°; O5-C6-S7-C8 79° | 0.016 |
| 5 | C1-O2-C3-C4 179°; O2-C3-C4-O5 160°; O5-C6-S7-C8 -156° | 0.045 |

COC[C@@H]1O[C@H]1SC:

| conformer | shape | ΔE (eV) |
| --- | --- | --- |
| 1 | C1-O2-C3-C4 70°; O2-C3-C4-O5 -88°; O5-C6-S7-C8 -78° | 0.000 |
| 2 | C1-O2-C3-C4 -90°; O2-C3-C4-O5 47°; O5-C6-S7-C8 -81° | 0.012 |
| 3 | C1-O2-C3-C4 176°; O2-C3-C4-O5 164°; O5-C6-S7-C8 -79° | 0.024 |
| 4 | C1-O2-C3-C4 179°; O2-C3-C4-O5 -86°; O5-C6-S7-C8 -77° | 0.025 |
| 5 | C1-O2-C3-C4 80°; O2-C3-C4-O5 161°; O5-C6-S7-C8 -79° | 0.075 |

Cc1ncc(C(=O)O)nc1[P@@](C)CF:

| conformer | shape | ΔE (eV) |
| --- | --- | --- |
| 1 | C4-C5-C6-O7 0°; C5-C6-O8-H19 0°; N9-C10-P11-C12 9°; C10-P11-C13-F14 -50°; hydrogen bond O8-H···N9 2.01 Å | 0.000 |
| 2 | C4-C5-C6-O7 5°; C5-C6-O8-H19 1°; N9-C10-P11-C12 -111°; C10-P11-C13-F14 -61°; hydrogen bond O8-H···N9 2.02 Å | 0.036 |
| 3 | C4-C5-C6-O7 0°; C5-C6-O8-H19 0°; N9-C10-P11-C12 -110°; C10-P11-C13-F14 -172°; hydrogen bond O8-H···N9 2.03 Å | 0.089 |
| 4 | C4-C5-C6-O7 0°; C5-C6-O8-H19 -180°; N9-C10-P11-C12 9°; C10-P11-C13-F14 -49° | 0.093 |
| 5 | C4-C5-C6-O7 -179°; C5-C6-O8-H19 -180°; N9-C10-P11-C12 11°; C10-P11-C13-F14 -48° | 0.127 |

COC(=O)N(C(N)=O)C(=O)O:

| conformer | shape | ΔE (eV) |
| --- | --- | --- |
| 1 | C1-O2-C3-O4 -10°; O2-C3-N5-C6 137°; C3-N5-C6-N7 9°; N5-C6-N7-H15 17°; C3-N5-C9-O10 -14°; hydrogen bond N7-H···O4 1.93 Å; hydrogen bond O11-H···O8 1.60 Å | 0.000 |
| 2 | C1-O2-C3-O4 -6°; O2-C3-N5-C6 -25°; C3-N5-C6-N7 139°; N5-C6-N7-H15 168°; C3-N5-C9-O10 -170°; hydrogen bond N7-H···O10 1.96 Å; hydrogen bond O11-H···O4 1.63 Å | 0.041 |
| 3 | C1-O2-C3-O4 5°; O2-C3-N5-C6 84°; C3-N5-C6-N7 -180°; N5-C6-N7-H15 -176°; C3-N5-C9-O10 -176°; hydrogen bond N7-H···O10 1.92 Å | 0.123 |
| 4 | C1-O2-C3-O4 -1°; O2-C3-N5-C6 65°; C3-N5-C6-N7 -11°; N5-C6-N7-H15 -27°; C3-N5-C9-O10 13°; hydrogen bond O11-H···O8 1.62 Å | 0.174 |

O=CCSSCc1ccc([N+](=O)[O-])cc1:

| conformer | shape | ΔE (eV) |
| --- | --- | --- |
| 1 | O1-C2-C3-S4 -126°; C2-C3-S4-S5 51°; C3-S4-S5-C6 87°; S4-S5-C6-C7 -59°; S5-C6-C7-C8 -68° | 0.000 |
| 2 | O1-C2-C3-S4 106°; C2-C3-S4-S5 -82°; C3-S4-S5-C6 83°; S4-S5-C6-C7 46°; S5-C6-C7-C8 62° | 0.035 |
| 3 | O1-C2-C3-S4 4°; C2-C3-S4-S5 -78°; C3-S4-S5-C6 93°; S4-S5-C6-C7 59°; S5-C6-C7-C8 78° | 0.038 |
| 4 | O1-C2-C3-S4 135°; C2-C3-S4-S5 -89°; C3-S4-S5-C6 99°; S4-S5-C6-C7 -68°; S5-C6-C7-C8 111° | 0.042 |
| 5 | O1-C2-C3-S4 125°; C2-C3-S4-S5 76°; C3-S4-S5-C6 92°; S4-S5-C6-C7 -62°; S5-C6-C7-C8 102° | 0.063 |